Bond dissociation enthalpy by substituent (calculated, isolated molecules, 298.15 K, from a machine-learned potential, ±0.5 kcal/mol):

| substituent | molecule | product | bond dissociation enthalpy (kcal/mol) |
| --- | --- | --- | --- |
| H | O=CCCC(=O)CC(=O)O | [CH2]C=O + [CH2]C(=O)CC(=O)O | 79.4 |
| trifluoromethoxy | O=C(O)CC(=O)CCC(=O)OC(F)(F)F | [CH2]C(=O)CC(=O)O + [CH2]C(=O)OC(F)(F)F | 82.1 |
| 4-methylphenyl | Cc1ccc(C(=O)CCC(=O)CC(=O)O)cc1 | [CH2]C(=O)c1ccc(C)cc1 + [CH2]C(=O)CC(=O)O | 82.1 |
| ethyl | CCC(=O)CCC(=O)CC(=O)O | [CH2]C(=O)CC + [CH2]C(=O)CC(=O)O | 81.6 |
| formyl | O=CC(=O)CCC(=O)CC(=O)O | [CH2]C(=O)C=O + [CH2]C(=O)CC(=O)O | 78.8 |
| acetoxy | CC(=O)OC(=O)CCC(=O)CC(=O)O | [CH2]C(=O)OC(C)=O + [CH2]C(=O)CC(=O)O | 81.4 |

| substituent | molecule | product | bond dissociation enthalpy (kcal/mol) |
| --- | --- | --- | --- |
| hydroxy | O=[N+]([O-])c1ccc(C[SiH2]O)cc1 | [CH2]c1ccc([N+](=O)[O-])cc1 + O[SiH2] | 78.9 |
| carbamoyl | NC(=O)[SiH2]Cc1ccc([N+](=O)[O-])cc1 | NC(=O)[SiH2] + [CH2]c1ccc([N+](=O)[O-])cc1 | 77.1 |
| 4-fluorophenyl | O=[N+]([O-])c1ccc(C[SiH2]c2ccc(F)cc2)cc1 | [CH2]c1ccc([N+](=O)[O-])cc1 + Fc1ccc([SiH2])cc1 | 76.2 |
| bromo | O=[N+]([O-])c1ccc(C[SiH2]Br)cc1 | [CH2]c1ccc([N+](=O)[O-])cc1 + [SiH2]Br | 76.5 |
| aminomethyl | NC[SiH2]Cc1ccc([N+](=O)[O-])cc1 | NC[SiH2] + [CH2]c1ccc([N+](=O)[O-])cc1 | 78.7 |
| H | O=[N+]([O-])c1ccc(C[SiH3])cc1 | [CH2]c1ccc([N+](=O)[O-])cc1 + [SiH3] | 74.7 |

| substituent | molecule | product | bond dissociation enthalpy (kcal/mol) |
| --- | --- | --- | --- |
| benzyl | O=C(NCO)OCCc1ccccc1 | [NH]C(=O)OCCc1ccccc1 + [CH2]O | 99.0 |
| ethynyl | C#CCOC(=O)NCO | C#CCOC([NH])=O + [CH2]O | 98.9 |
| cyclopropyl | O=C(NCO)OCC1CC1 | [NH]C(=O)OCC1CC1 + [CH2]O | 98.6 |
| carboxy | O=C(O)COC(=O)NCO | [NH]C(=O)OCC(=O)O + [CH2]O | 99.0 |
| amino | NCOC(=O)NCO | [NH]C(=O)OCN + [CH2]O | 97.1 |
| hydroxymethyl | O=C(NCO)OCCO | [NH]C(=O)OCCO + [CH2]O | 98.5 |
| trifluoromethyl | O=C(NCO)OCC(F)(F)F | [NH]C(=O)OCC(F)(F)F + [CH2]O | 99.6 |
| phenyl | O=C(NCO)OCc1ccccc1 | [NH]C(=O)OCc1ccccc1 + [CH2]O | 98.6 |
| isopropyl | CC(C)COC(=O)NCO | CC(C)COC([NH])=O + [CH2]O | 98.4 |
| methylsulfonyl | CS(=O)(=O)COC(=O)NCO | CS(=O)(=O)COC([NH])=O + [CH2]O | 100.7 |
| methoxycarbonyl | COC(=O)COC(=O)NCO | COC(=O)COC([NH])=O + [CH2]O | 98.6 |
| nitro | O=C(NCO)OC[N+](=O)[O-] | [NH]C(=O)OC[N+](=O)[O-] + [CH2]O | 100.0 |
| acetyl | CC(=O)COC(=O)NCO | CC(=O)COC([NH])=O + [CH2]O | 99.2 |
| bromo | O=C(NCO)OCBr | [NH]C(=O)OCBr + [CH2]O | 99.8 |
| H | COC(=O)NCO | COC([NH])=O + [CH2]O | 98.5 |
| methyl | CCOC(=O)NCO | CCOC([NH])=O + [CH2]O | 98.4 |
| aminomethyl | NCCOC(=O)NCO | [NH]C(=O)OCCN + [CH2]O | 98.4 |
| methylthio | CSCOC(=O)NCO | CSCOC([NH])=O + [CH2]O | 98.7 |
| dimethylamino | CN(C)COC(=O)NCO | CN(C)COC([NH])=O + [CH2]O | 97.6 |
| carbamoyl | NC(=O)COC(=O)NCO | [NH]C(=O)OCC(N)=O + [CH2]O | 98.7 |